**Electron affinities of radicals (calculated, gas phase, 298.15 K, machine-learned potential, ±2 kJ/mol)**

radical: anion | electron affinity (kJ/mol)
COC[CH]C(=O)OCC#N: COC[CH-]C(=O)OCC#N | 241
COCCC(=O)O[CH]C#N: COCCC(=O)O[CH-]C#N | 172
CC(C)N1CCOC([NH])C1: CC(C)N1CCOC([NH-])C1 | 126
[O]Cc1ccncc1Br: [O-]Cc1ccncc1Br | 252